**Conformers of C[C@@H]([P@](C)C[Si](C)(C)C)S(=O)(=O)c1ncsc1F, computed (gas phase, atoms numbered as in the SMILES, hydrogens last, machine-learned potential, ±0.4 kJ/mol)**

conformer,shape,ΔE (kJ/mol)
1,C1-C2-P3-C4 33°; C2-P3-C5-Si6 -81°; P3-C5-Si6-C7 -54°; C1-C2-S10-O11 -74°; C2-S10-C13-N14 -54°,0.00
2,C1-C2-P3-C4 35°; C2-P3-C5-Si6 -167°; P3-C5-Si6-C7 -174°; C1-C2-S10-O11 -75°; C2-S10-C13-N14 -55°,3.04
3,C1-C2-P3-C4 -164°; C2-P3-C5-Si6 -166°; P3-C5-Si6-C7 67°; C1-C2-S10-O11 -178°; C2-S10-C13-N14 55°,3.16
4,C1-C2-P3-C4 -62°; C2-P3-C5-Si6 -168°; P3-C5-Si6-C7 66°; C1-C2-S10-O11 165°; C2-S10-C13-N14 65°,3.86
5,C1-C2-P3-C4 -52°; C2-P3-C5-Si6 -166°; P3-C5-Si6-C7 -53°; C1-C2-S10-O11 -177°; C2-S10-C13-N14 55°,7.96